Conformers, computed (gas phase, atoms numbered as in the SMILES, hydrogens last, ±0.1 kcal/mol):

**C(=N/c1ccccc1)/[C@H]1C[C@H]2NCC[C@H]2O1**

conformer,shape,ΔE (kcal/mol)
1,C1-N2-C3-C4 103°; N2-C1-C9-C10 98°,0.00
2,C1-N2-C3-C4 100°; N2-C1-C9-C10 95°,0.03
3,C1-N2-C3-C4 66°; N2-C1-C9-C10 126°,0.65
4,C1-N2-C3-C4 -101°; N2-C1-C9-C10 84°,1.66

**C(=N/c1ccccc1)/[C@H]1CC[C@H]2CNCC[C@H]2CSC1**

conformer,shape,ΔE (kcal/mol)
1,C1-N2-C3-C4 -95°; N2-C1-C9-C10 124°; C11 on C12 axial; C18 on C17 equatorial,0.00
2,C1-N2-C3-C4 93°; N2-C1-C9-C10 134°; C11 on C12 axial; C18 on C17 equatorial,0.04
3,C1-N2-C3-C4 -91°; N2-C1-C9-C10 128°; C11 on C12 axial; C18 on C17 equatorial,1.07
4,C1-N2-C3-C4 -94°; N2-C1-C9-C10 135°; C11 on C12 equatorial; C18 on C17 axial,1.95
5,C1-N2-C3-C4 -91°; N2-C1-C9-C10 115°; C11 on C12 equatorial; C18 on C17 axial,2.12

**C(=N/c1ccccc1)/[C@H]1CC[C@@H]2CNCC[C@H]2CSC1**

conformer,shape,ΔE (kcal/mol)
1,C1-N2-C3-C4 96°; N2-C1-C9-C10 106°,0.00
2,C1-N2-C3-C4 -93°; N2-C1-C9-C10 111°,0.05
3,C1-N2-C3-C4 -96°; N2-C1-C9-C10 -114°,1.25
4,C1-N2-C3-C4 -87°; N2-C1-C9-C10 118°,1.66
5,C1-N2-C3-C4 83°; N2-C1-C9-C10 120°,1.72

**C(=N/c1ccccc1)/[C@H]1CC[C@@H]2CNCC[C@@H]2CSC1**

conformer,shape,ΔE (kcal/mol)
1,C1-N2-C3-C4 88°; N2-C1-C9-C10 125°; C11 on C12 equatorial; C18 on C17 axial,0.00
2,C1-N2-C3-C4 73°; N2-C1-C9-C10 121°; C11 on C12 equatorial; C18 on C17 axial,0.02
3,C1-N2-C3-C4 -106°; N2-C1-C9-C10 -92°; C11 on C12 equatorial; C18 on C17 axial,1.19
4,C1-N2-C3-C4 -104°; N2-C1-C9-C10 84°; C11 on C12 equatorial; C18 on C17 axial,5.20

**C(=N/c1ccccc1)/C1CCCC1**

conformer,shape,ΔE (kcal/mol)
1,C1-N2-C3-C4 110°; N2-C1-C9-C10 -126°,0.00
2,C1-N2-C3-C4 78°; N2-C1-C9-C10 -118°,0.00
3,C1-N2-C3-C4 -96°; N2-C1-C9-C10 -122°,0.06
4,C1-N2-C3-C4 77°; N2-C1-C9-C10 -112°,1.56

**C(=N\c1ccccc1)/C1CCCC1**

conformer,shape,ΔE (kcal/mol)
1,C1-N2-C3-C4 135°; N2-C1-C9-C10 123°,0.00
2,C1-N2-C3-C4 -46°; N2-C1-C9-C10 -123°,0.00
3,C1-N2-C3-C4 48°; N2-C1-C9-C10 2°,0.43
4,C1-N2-C3-C4 -48°; N2-C1-C9-C10 -4°,0.73
5,C1-N2-C3-C4 -93°; N2-C1-C9-C10 3°,1.02